## Computed proton affinities of COCC=C(C)c1ccc(OC)cc1 (gas phase, 298.15 K, ±2 kJ/mol)

| ion formed | atom | proton affinity (kJ/mol) |
| --- | --- | --- |
| COc1ccc(C(C)=CC[OH+]C)cc1 | O | 869.5 |
| COCC=C(C)c1ccc([OH+]C)cc1 | O | 794.3 |